# Conformers (computed, isolated molecules, atoms numbered as in the SMILES, hydrogens last, machine-learned potential, ±0.1 kcal/mol)

## CCO[C@H]1CC[C@@H](CN)C[C@@H]1C(F)(F)F

{"conformer": "1", "shape": "C1-C2-O3-C4 -179°; C2-O3-C4-C5 86°; C6-C7-C8-N9 -62°; C7-C8-N9-H29 -68°; C10-C11-C12-F13 46°; O3 on C4 equatorial; C8 on C7 axial; C12 on C11 equatorial", "delta_e_kcal_per_mol": 0.00}
{"conformer": "2", "shape": "C1-C2-O3-C4 -180°; C2-O3-C4-C5 85°; C6-C7-C8-N9 -177°; C7-C8-N9-H29 -75°; C10-C11-C12-F13 -71°; O3 on C4 equatorial; C8 on C7 axial; C12 on C11 equatorial", "delta_e_kcal_per_mol": 0.47}
{"conformer": "3", "shape": "C1-C2-O3-C4 -76°; C2-O3-C4-C5 121°; C6-C7-C8-N9 -176°; C7-C8-N9-H29 -173°; C10-C11-C12-F13 51°; O3 on C4 equatorial; C8 on C7 axial; C12 on C11 equatorial", "delta_e_kcal_per_mol": 0.81}
{"conformer": "4", "shape": "C1-C2-O3-C4 -178°; C2-O3-C4-C5 87°; C6-C7-C8-N9 -171°; C7-C8-N9-H29 70°; C10-C11-C12-F13 -176°", "delta_e_kcal_per_mol": 1.80}
{"conformer": "5", "shape": "C1-C2-O3-C4 -177°; C2-O3-C4-C5 88°; C6-C7-C8-N9 68°; C7-C8-N9-H29 164°; C10-C11-C12-F13 -57°", "delta_e_kcal_per_mol": 2.41}

## CCO[C@H]1CC[C@](F)(C#N)C1

{"conformer": "1", "shape": "C1-C2-O3-C4 -180°; C2-O3-C4-C5 168°", "delta_e_kcal_per_mol": 0.00}
{"conformer": "2", "shape": "C1-C2-O3-C4 176°; C2-O3-C4-C5 69°", "delta_e_kcal_per_mol": 0.02}
{"conformer": "3", "shape": "C1-C2-O3-C4 -180°; C2-O3-C4-C5 172°", "delta_e_kcal_per_mol": 0.03}
{"conformer": "4", "shape": "C1-C2-O3-C4 -180°; C2-O3-C4-C5 80°", "delta_e_kcal_per_mol": 0.43}

## CCO[C@H]1CC[C@@](F)(C#N)C1

{"conformer": "1", "shape": "C1-C2-O3-C4 177°; C2-O3-C4-C5 79°", "delta_e_kcal_per_mol": 0.00}
{"conformer": "2", "shape": "C1-C2-O3-C4 -178°; C2-O3-C4-C5 168°", "delta_e_kcal_per_mol": 0.02}
{"conformer": "3", "shape": "C1-C2-O3-C4 -80°; C2-O3-C4-C5 168°", "delta_e_kcal_per_mol": 1.29}

## CCO[C@H]1CC[C@H](F)[C@]2(CNc3nnon3)SCCC[C@H]12

{"conformer": "1", "shape": "C1-C2-O3-C4 84°; C2-O3-C4-C5 93°; C7-C9-C10-N11 176°; C9-C10-N11-C12 -138°; C10-N11-C12-N13 179°; O3 on C4 axial; F8 on C7 axial; C10 on C9 axial; S17 on C9 equatorial; C20 on C21 axial; C7 on C9 axial; C10 on C9 equatorial; C4 on C21 equatorial", "delta_e_kcal_per_mol": 0.00}
{"conformer": "2", "shape": "C1-C2-O3-C4 178°; C2-O3-C4-C5 82°; C7-C9-C10-N11 -66°; C9-C10-N11-C12 -97°; C10-N11-C12-N13 -26°; O3 on C4 equatorial; F8 on C7 equatorial; C10 on C9 equatorial; S17 on C9 axial; C20 on C21 equatorial; C7 on C9 equatorial; C10 on C9 axial; C4 on C21 axial", "delta_e_kcal_per_mol": 0.02}
{"conformer": "3", "shape": "C1-C2-O3-C4 172°; C2-O3-C4-C5 71°; C7-C9-C10-N11 50°; C9-C10-N11-C12 -163°; C10-N11-C12-N13 -166°; O3 on C4 axial; F8 on C7 axial; C10 on C9 axial; S17 on C9 equatorial; C20 on C21 axial; C7 on C9 axial; C10 on C9 equatorial; C4 on C21 equatorial; hydrogen bond N11-H···O3 1.82 Å", "delta_e_kcal_per_mol": 1.19}
{"conformer": "4", "shape": "C1-C2-O3-C4 -86°; C2-O3-C4-C5 155°; C7-C9-C10-N11 -59°; C9-C10-N11-C12 169°; C10-N11-C12-N13 168°; O3 on C4 axial; F8 on C7 axial; C10 on C9 axial; S17 on C9 equatorial; C20 on C21 axial; C7 on C9 axial; C10 on C9 equatorial; C4 on C21 equatorial", "delta_e_kcal_per_mol": 1.24}
{"conformer": "5", "shape": "C1-C2-O3-C4 174°; C2-O3-C4-C5 76°; C7-C9-C10-N11 -61°; C9-C10-N11-C12 -166°; C10-N11-C12-N13 -21°; O3 on C4 equatorial; F8 on C7 equatorial; C10 on C9 equatorial; S17 on C9 axial; C20 on C21 equatorial; C7 on C9 equatorial; C10 on C9 axial; C4 on C21 axial", "delta_e_kcal_per_mol": 2.14}

## CCO[C@H]1CC[C@H](F)[C@@]2(CNc3nnon3)SCCC[C@@H]12

{"conformer": "1", "shape": "C1-C2-O3-C4 85°; C2-O3-C4-C5 85°; C7-C9-C10-N11 -178°; C9-C10-N11-C12 113°; C10-N11-C12-N13 -170°; O3 on C4 equatorial; F8 on C7 equatorial; C10 on C9 axial; S17 on C9 equatorial; C20 on C21 axial; C7 on C9 axial; C10 on C9 equatorial; C4 on C21 equatorial", "delta_e_kcal_per_mol": 0.00}
{"conformer": "2", "shape": "C1-C2-O3-C4 178°; C2-O3-C4-C5 81°; C7-C9-C10-N11 -174°; C9-C10-N11-C12 166°; C10-N11-C12-N13 167°; O3 on C4 equatorial; F8 on C7 equatorial; C10 on C9 axial; S17 on C9 equatorial; C20 on C21 axial; C7 on C9 axial; C10 on C9 equatorial; C4 on C21 equatorial", "delta_e_kcal_per_mol": 0.08}
{"conformer": "3", "shape": "C1-C2-O3-C4 -179°; C2-O3-C4-C5 82°; C7-C9-C10-N11 59°; C9-C10-N11-C12 -117°; C10-N11-C12-N13 165°; O3 on C4 axial; F8 on C7 axial; C10 on C9 equatorial; S17 on C9 axial; C20 on C21 equatorial; C7 on C9 equatorial; C10 on C9 axial; C4 on C21 axial", "delta_e_kcal_per_mol": 1.36}
{"conformer": "4", "shape": "C1-C2-O3-C4 83°; C2-O3-C4-C5 87°; C7-C9-C10-N11 72°; C9-C10-N11-C12 173°; C10-N11-C12-N13 171°; O3 on C4 equatorial; F8 on C7 equatorial; C10 on C9 axial; S17 on C9 equatorial; C20 on C21 axial; C7 on C9 axial; C10 on C9 equatorial; C4 on C21 equatorial", "delta_e_kcal_per_mol": 1.91}
{"conformer": "5", "shape": "C1-C2-O3-C4 -72°; C2-O3-C4-C5 112°; C7-C9-C10-N11 60°; C9-C10-N11-C12 -174°; C10-N11-C12-N13 -169°; O3 on C4 axial; F8 on C7 axial; C10 on C9 equatorial; S17 on C9 axial; C20 on C21 equatorial; C7 on C9 equatorial; C10 on C9 axial; C4 on C21 axial", "delta_e_kcal_per_mol": 2.19}

## CCO[C@H]1CC[C@@H](F)[C@]2(CNc3nnon3)SCCC[C@H]12

{"conformer": "1", "shape": "C1-C2-O3-C4 81°; C2-O3-C4-C5 82°; C7-C9-C10-N11 79°; C9-C10-N11-C12 131°; C10-N11-C12-N13 174°; O3 on C4 equatorial; F8 on C7 axial; C10 on C9 equatorial; S17 on C9 axial; C20 on C21 equatorial; C7 on C9 equatorial; C10 on C9 axial; C4 on C21 axial", "delta_e_kcal_per_mol": 0.00}
{"conformer": "2", "shape": "C1-C2-O3-C4 176°; C2-O3-C4-C5 78°; C7-C9-C10-N11 -58°; C9-C10-N11-C12 166°; C10-N11-C12-N13 -23°; O3 on C4 equatorial; F8 on C7 axial; C10 on C9 equatorial; S17 on C9 axial; C20 on C21 equatorial; C7 on C9 equatorial; C10 on C9 axial; C4 on C21 axial", "delta_e_kcal_per_mol": 0.93}
{"conformer": "3", "shape": "C1-C2-O3-C4 -70°; C2-O3-C4-C5 111°; C7-C9-C10-N11 -46°; C9-C10-N11-C12 -84°; C10-N11-C12-N13 -30°; O3 on C4 equatorial; F8 on C7 axial; C10 on C9 equatorial; S17 on C9 axial; C20 on C21 equatorial; C7 on C9 equatorial; C10 on C9 axial; C4 on C21 axial", "delta_e_kcal_per_mol": 1.04}
{"conformer": "4", "shape": "C1-C2-O3-C4 82°; C2-O3-C4-C5 81°; C7-C9-C10-N11 80°; C9-C10-N11-C12 -94°; C10-N11-C12-N13 -26°; O3 on C4 equatorial; F8 on C7 axial; C10 on C9 equatorial; S17 on C9 axial; C20 on C21 equatorial; C7 on C9 equatorial; C10 on C9 axial; C4 on C21 axial", "delta_e_kcal_per_mol": 3.97}
{"conformer": "5", "shape": "C1-C2-O3-C4 -178°; C2-O3-C4-C5 -60°; C7-C9-C10-N11 76°; C9-C10-N11-C12 -100°; C10-N11-C12-N13 163°; O3 on C4 equatorial; F8 on C7 axial; C10 on C9 equatorial; S17 on C9 axial; C20 on C21 equatorial; C7 on C9 equatorial; C10 on C9 axial; C4 on C21 axial", "delta_e_kcal_per_mol": 4.51}